# Conformers (calculated, isolated molecules, atoms numbered as in the SMILES, hydrogens last, machine-learned potential, ±0.4 kJ/mol)

## O=C(NC#CCNc1cnncn1)[C@H]1CCCCC[C@H]2SCC[C@H]21

conformer: shape, ΔE (kJ/mol)
1: O1-C2-N3-C4 179°; C5-C6-N7-C8 -82°; C6-N7-C8-C9 171°; O1-C2-C14-C15 -23°, 0.00
2: O1-C2-N3-C4 172°; C5-C6-N7-C8 67°; C6-N7-C8-C9 -165°; O1-C2-C14-C15 -43°, 23.50
3: O1-C2-N3-C4 177°; C5-C6-N7-C8 -74°; C6-N7-C8-C9 166°; O1-C2-C14-C15 -30°, 26.93
4: O1-C2-N3-C4 -1°; C5-C6-N7-C8 -176°; C6-N7-C8-C9 -173°; O1-C2-C14-C15 -22°, 27.08
5: O1-C2-N3-C4 175°; C5-C6-N7-C8 -73°; C6-N7-C8-C9 -18°; O1-C2-C14-C15 144°, 28.44

## O=C(NC#CCNc1cnncn1)[C@H]1CCCCC[C@H]2SCC[C@@H]21

1: O1-C2-N3-C4 -171°; C5-C6-N7-C8 -94°; C6-N7-C8-C9 176°; O1-C2-C14-C15 -31°, 0.00
2: O1-C2-N3-C4 -173°; C5-C6-N7-C8 -68°; C6-N7-C8-C9 165°; O1-C2-C14-C15 -39°, 5.15
3: O1-C2-N3-C4 178°; C5-C6-N7-C8 -60°; C6-N7-C8-C9 -20°; O1-C2-C14-C15 -95°, 6.79
4: O1-C2-N3-C4 -175°; C5-C6-N7-C8 -175°; C6-N7-C8-C9 176°; O1-C2-C14-C15 -56°, 10.88
5: O1-C2-N3-C4 -1°; C5-C6-N7-C8 -74°; C6-N7-C8-C9 164°; O1-C2-C14-C15 -80°, 17.43

## O=C(NC#CCNc1cnncn1)[C@H]1CCCCC[C@@H]2SCC[C@H]21

1: O1-C2-N3-C4 -178°; C5-C6-N7-C8 67°; C6-N7-C8-C9 -164°; O1-C2-C14-C15 -51°, 0.00
2: O1-C2-N3-C4 -2°; C5-C6-N7-C8 173°; C6-N7-C8-C9 176°; O1-C2-C14-C15 -52°, 15.48
3: O1-C2-N3-C4 -6°; C5-C6-N7-C8 -58°; C6-N7-C8-C9 -18°; O1-C2-C14-C15 -48°, 17.55
4: O1-C2-N3-C4 -1°; C5-C6-N7-C8 -74°; C6-N7-C8-C9 165°; O1-C2-C14-C15 -52°, 19.76

## O=C(NC#CCNc1cnncn1)[C@H]1CCCCC[C@@H]2SCC[C@@H]21

1: O1-C2-N3-C4 175°; C5-C6-N7-C8 -75°; C6-N7-C8-C9 166°; O1-C2-C14-C15 -90°, 0.00
2: O1-C2-N3-C4 176°; C5-C6-N7-C8 170°; C6-N7-C8-C9 179°; O1-C2-C14-C15 -86°, 0.37
3: O1-C2-N3-C4 -172°; C5-C6-N7-C8 -179°; C6-N7-C8-C9 178°; O1-C2-C14-C15 -59°, 1.85
4: O1-C2-N3-C4 -173°; C5-C6-N7-C8 -82°; C6-N7-C8-C9 -22°; O1-C2-C14-C15 -45°, 2.44
5: O1-C2-N3-C4 0°; C5-C6-N7-C8 -63°; C6-N7-C8-C9 -15°; O1-C2-C14-C15 -71°, 11.46

## O=C(NC#CN[C@H]1C[C@H]2NCOC[C@H]2CN1)n1cncc1Br

1: O1-C2-N3-C4 -161°; C5-N6-C7-C8 71°; O1-C2-N17-C18 -137°; N6 on C7 axial; N10 on C9 axial; C13 on C14 equatorial; C8 on C9 equatorial; C15 on C14 axial; hydrogen bond N6-H···N10 2.26 Å, 0.00
2: O1-C2-N3-C4 -160°; C5-N6-C7-C8 -180°; O1-C2-N17-C18 -136°; hydrogen bond N6-H···N10 2.08 Å, 3.22
3: O1-C2-N3-C4 -4°; C5-N6-C7-C8 171°; O1-C2-N17-C18 141°; N6 on C7 axial; N10 on C9 axial; C13 on C14 equatorial; C8 on C9 equatorial; C15 on C14 axial; hydrogen bond N6-H···N10 2.13 Å, 4.03
4: O1-C2-N3-C4 4°; C5-N6-C7-C8 -46°; O1-C2-N17-C18 15°, 17.08
5: O1-C2-N3-C4 2°; C5-N6-C7-C8 179°; O1-C2-N17-C18 10°, 17.33

## O=C(NC#CN[C@H]1C[C@H]2NCOC[C@@H]2CN1)n1cncc1Br

1: O1-C2-N3-C4 160°; C5-N6-C7-C8 -26°; O1-C2-N17-C18 133°; N6 on C7 equatorial; N10 on C9 equatorial; C13 on C14 equatorial; C8 on C9 equatorial; C15 on C14 equatorial, 0.00
2: O1-C2-N3-C4 -158°; C5-N6-C7-C8 -58°; O1-C2-N17-C18 58°; N6 on C7 equatorial; N10 on C9 equatorial; C13 on C14 equatorial; C8 on C9 equatorial; C15 on C14 equatorial, 1.78
3: O1-C2-N3-C4 -157°; C5-N6-C7-C8 -59°; O1-C2-N17-C18 56°; N6 on C7 equatorial; N10 on C9 equatorial; C13 on C14 equatorial; C8 on C9 equatorial; C15 on C14 equatorial, 1.79
4: O1-C2-N3-C4 -2°; C5-N6-C7-C8 56°; O1-C2-N17-C18 -12°; N6 on C7 equatorial; N10 on C9 equatorial; C13 on C14 equatorial; C8 on C9 equatorial; C15 on C14 equatorial, 2.72
5: O1-C2-N3-C4 -161°; C5-N6-C7-C8 55°; O1-C2-N17-C18 63°; N6 on C7 equatorial; N10 on C9 equatorial; C13 on C14 equatorial; C8 on C9 equatorial; C15 on C14 equatorial, 8.75